## Computed proton affinities (gas phase, 298.15 K, machine-learned potential, ±0.02 eV)

### CCOC(=O)CSC

| ion formed | atom | proton affinity (eV) |
| --- | --- | --- |
| CCOC(=[OH+])CSC | O | 8.908 |
| CCOC(=O)C[SH+]C | S | 8.771 |
| CC[OH+]C(=O)CSC | O | 8.128 |

### CN(C)CC(=O)OCC#N

| ion formed | atom | proton affinity (eV) |
| --- | --- | --- |
| C[NH+](C)CC(=O)OCC#N | N | 9.704 |